Relaxed molecules: calculated positions (Å); atoms in no particular order

atom,x (Å),y (Å),z (Å)
C1,3.270,-1.474,1.004
H2,-1.120,0.680,1.672
H3,-1.893,3.016,1.431
C4,-1.688,0.713,-1.658
C5,0.594,-1.298,0.197
H6,1.315,0.057,-1.303
H7,-2.388,2.415,-2.779
H8,0.196,-2.653,1.808
H9,3.672,-0.109,-0.604
C10,2.288,-2.186,1.680
C11,-2.184,2.844,-0.689
C12,1.586,-0.581,-0.473
Br13,-2.763,4.633,-0.874
H14,2.553,-2.810,2.522
C15,-0.848,-1.211,-0.250
H16,-0.969,-1.737,-1.198
C17,-2.115,2.030,-1.808
C18,0.958,-2.096,1.278
C19,-1.834,2.368,0.569
C20,-1.331,0.208,-0.411
C21,-1.406,1.054,0.697
H22,-1.633,0.073,-2.528
H23,4.302,-1.541,1.314
H24,-1.474,-1.728,0.480
C25,2.915,-0.670,-0.075

SMILES: Brc1ccc(Cc2ccccc2)cc1

---

atom,x (Å),y (Å),z (Å)
H1,3.624,-0.539,1.382
C2,-0.120,-1.090,1.395
H3,0.555,-2.274,-1.698
C4,0.978,2.071,0.746
C5,-1.479,-1.375,1.442
C6,2.543,0.313,-0.138
H7,1.215,1.742,1.747
C8,0.400,2.898,-1.845
H9,-3.901,-2.669,1.368
H10,2.688,-1.866,-0.264
C11,-1.373,-2.299,-0.761
C12,-2.129,-1.975,0.364
C13,1.299,1.861,-1.628
C14,-0.213,3.526,-0.766
C15,-0.013,-2.018,-0.812
C16,-3.607,-2.242,0.409
H17,-1.853,-2.773,-1.608
C18,2.072,-1.079,0.156
C19,1.593,1.439,-0.330
H20,0.376,-0.623,2.234
H21,-4.171,-1.318,0.275
N22,2.669,-0.253,1.207
H23,-2.045,-1.125,2.331
H24,-0.911,4.333,-0.933
H25,-0.392,3.599,1.371
H26,3.446,0.373,-0.736
H27,1.773,1.371,-2.468
C28,0.080,3.112,0.529
H29,0.178,3.215,-2.854
C30,0.627,-1.405,0.263
H31,-3.906,-2.932,-0.377

SMILES: Cc1ccc([C@@H]2N[C@@H]2c2ccccc2)cc1